**Bond strengths of C=CC(CCl)OC=N, calculated (gas phase, 298.15 K, from a machine-learned potential, ±1.9 kJ/mol)**

bond: radicals formed | bond dissociation enthalpy (kJ/mol)
- C-C: vinyl radical ([CH]=C) + N=CO[CH]CCl | 405.0
- C-C: C=C[CH]OC=N + [CH2]Cl | 301.7
- C-Cl: [CH2]C(C=C)OC=N + chlorine atom ([Cl]) | 355.2
- C-O: C=C[CH]CCl + N=C[O] | 281.8
- C-O: C=CC([O])CCl + [CH]=N | 416.8
- C-H: [CH]=CC(CCl)OC=N + hydrogen atom ([H]) | 465.8
- C-H: C=[C]C(CCl)OC=N + hydrogen atom ([H]) | 459.5
- C-H: C=C[C](CCl)OC=N + hydrogen atom ([H]) | 354.2
- C-H: C=CC([CH]Cl)OC=N + hydrogen atom ([H]) | 410.0
- C-H: C=CC(CCl)O[C]=N + hydrogen atom ([H]) | 423.9
- N-H: C=CC(CCl)OC=[N] + hydrogen atom ([H]) | 414.6